Tautomeric equilibria, calculated (gas phase, 298.15 K, ±1.9 kJ/mol)

tautomer A: tautomer B; ΔH (A to B) (kJ/mol); ΔG (A to B) (kJ/mol)
- C=C(O)Oc1cc(CO)nc(C(C)(C)C)n1: CC(=O)Oc1cc(CO)nc(C(C)(C)C)n1; -83.6; -87.7
- COC(O)=CC=CCCO: COC(=O)CC=CCCO; -100.4; -95.5
- CC(C)c1cc(CN)n[nH]1: CC(C)c1cc(CN)[nH]n1; -6.0; -5.2
- CC(=NO)Oc1ccccc1: CC(N=O)Oc1ccccc1; 75.0; 78.9
- OC1=CC(S)CN1C(F)(F)F: O=C1CC(S)CN1C(F)(F)F; -87.9; -88.1
- C#CC1C=C(O)N(C(=O)OC)CC1: C#CC1CCN(C(=O)OC)C(=O)C1; -46.2; -49.1
- CP(C)c1ccc2c(C(C#N)Cc3cnc[nH]3)[nH]cc2c1: CP(C)c1ccc2c(C(C#N)Cc3c[nH]cn3)[nH]cc2c1; -11.8; -11.0
- COc1c[nH]c(O)nc1=N: COc1c[nH]c(=O)nc1N; -69.2; -69.8
- COc1cnc(O)nc1N: COc1c[nH]c(=O)nc1N; 7.3; 5.6
- COc1cnc(O)[nH]c1=N: COc1c[nH]c(=O)nc1N; -41.2; -44.4
- COc1cnc(=O)[nH]c1N: COc1c[nH]c(=O)nc1N; -38.4; -37.7